## Vibrations, calculated (isolated molecules, harmonic)

### FC(F)(F)/C(=C\c1ccccc1)C1CC1, C12H11F3

Frequencies (harmonic, cm-1): 35, 56, 62, 76, 104, 170, 186, 202, 286, 298, 372, 377, 411, 447, 502, 520, 559, 616, 632, 636, 690, 708, 753, 785, 797, 834, 852, 861, 900, 912, 943, 954, 992, 1008, 1018, 1050, 1053, 1059, 1088, 1104, 1136, 1141, 1171, 1174, 1202, 1204, 1206, 1233, 1245, 1276, 1326, 1360, 1389, 1433, 1474, 1482, 1516, 1533, 1626, 1652, 1707, 3150, 3151, 3156, 3171, 3175, 3186, 3196, 3206, 3213, 3238, 3250
Zero-point energy: 126.5 kcal/mol
Entropy at 298.15 K (vibrations below 60 cm^-1 counted as 60): 480.6 J/(mol K)
Rotational constants (GHz): 1.084, 0.391, 0.330

### OB(O)c1cccc2c(F)noc12, C7H5BFNO3

Frequencies (harmonic, cm-1): 63, 85, 129, 188, 226, 262, 308, 364, 392, 436, 521, 553, 570, 570, 578, 622, 648, 657, 697, 750, 774, 815, 857, 917, 951, 981, 1001, 1030, 1064, 1073, 1161, 1177, 1252, 1262, 1357, 1388, 1417, 1448, 1463, 1537, 1601, 1648, 1673, 3192, 3204, 3217, 3840, 3857
Zero-point energy: 76.9 kcal/mol
Entropy at 298.15 K (vibrations below 60 cm^-1 counted as 60): 417.1 J/(mol K)
Rotational constants (GHz): 1.512, 0.605, 0.432

### C=CN1C[C@@H](C)C[C@@H]2[C@H]1COC[C@@H]2Cl, C11H18ClNO

Frequencies (harmonic, cm-1): 63, 97, 131, 147, 161, 182, 213, 230, 250, 265, 306, 354, 360, 376, 403, 416, 426, 474, 529, 578, 612, 627, 713, 803, 819, 852, 879, 898, 917, 929, 968, 973, 979, 997, 1022, 1025, 1058, 1065, 1101, 1140, 1144, 1161, 1188, 1192, 1208, 1227, 1239, 1262, 1287, 1295, 1302, 1316, 1326, 1330, 1350, 1366, 1370, 1390, 1392, 1399, 1415, 1418, 1427, 1435, 1467, 1493, 1504, 1505, 1508, 1512, 1518, 1679, 2945, 3008, 3014, 3023, 3029, 3032, 3036, 3046, 3079, 3093, 3095, 3103, 3113, 3115, 3129, 3155, 3177, 3266
Zero-point energy: 176.4 kcal/mol
Entropy at 298.15 K (vibrations below 60 cm^-1 counted as 60): 472.2 J/(mol K)
Rotational constants (GHz): 0.900, 0.447, 0.340

### C=CN1C[C@@H](C)C[C@H]2[C@H](Cl)COC[C@@H]21, C11H18ClNO

Frequencies (harmonic, cm-1): 51, 106, 119, 136, 160, 167, 220, 237, 266, 302, 339, 354, 367, 378, 397, 412, 459, 487, 495, 542, 599, 650, 708, 794, 816, 847, 864, 873, 919, 934, 962, 964, 971, 990, 1042, 1052, 1069, 1079, 1120, 1130, 1154, 1160, 1174, 1186, 1195, 1219, 1243, 1256, 1263, 1301, 1314, 1318, 1330, 1333, 1355, 1360, 1383, 1386, 1391, 1395, 1405, 1412, 1416, 1439, 1466, 1491, 1501, 1504, 1506, 1512, 1514, 1674, 2991, 3002, 3004, 3008, 3015, 3022, 3026, 3040, 3082, 3085, 3097, 3102, 3112, 3116, 3129, 3173, 3196, 3264
Zero-point energy: 176.4 kcal/mol
Entropy at 298.15 K (vibrations below 60 cm^-1 counted as 60): 471.6 J/(mol K)
Rotational constants (GHz): 0.818, 0.480, 0.350

### C#C[C@@H]1C[C@@H](SC)CCC1=O, C9H12OS

Frequencies (harmonic, cm-1): 50, 70, 82, 123, 154, 170, 195, 235, 293, 320, 354, 419, 430, 455, 536, 608, 650, 656, 705, 743, 749, 804, 863, 890, 935, 971, 974, 980, 1008, 1040, 1099, 1117, 1154, 1180, 1224, 1259, 1271, 1288, 1327, 1331, 1358, 1362, 1382, 1386, 1477, 1477, 1485, 1493, 1506, 1783, 2169, 3028, 3038, 3046, 3048, 3049, 3084, 3099, 3106, 3128, 3134, 3146, 3462
Zero-point energy: 118.6 kcal/mol
Entropy at 298.15 K (vibrations below 60 cm^-1 counted as 60): 448.9 J/(mol K)
Rotational constants (GHz): 1.498, 0.656, 0.535

### C#C[C@@H]1C[C@H](SC)CCC1=O, C9H12OS

Frequencies (harmonic, cm-1): 50, 69, 100, 111, 146, 174, 195, 234, 295, 321, 361, 382, 426, 450, 513, 593, 655, 657, 691, 742, 755, 805, 864, 900, 921, 974, 981, 998, 1038, 1066, 1090, 1106, 1134, 1168, 1208, 1261, 1276, 1295, 1312, 1342, 1358, 1368, 1384, 1387, 1477, 1478, 1490, 1495, 1508, 1789, 2183, 3012, 3014, 3032, 3041, 3045, 3052, 3099, 3109, 3125, 3132, 3146, 3465
Zero-point energy: 118.4 kcal/mol
Entropy at 298.15 K (vibrations below 60 cm^-1 counted as 60): 450.2 J/(mol K)
Rotational constants (GHz): 1.560, 0.608, 0.463